**Bonds broken and formed (computed, gas phase, 298.15 K, bond dissociation enthalpies in kJ/mol, machine-learned potential, ±2 kJ/mol)**

CC(=O)NCC(=O)NCN + hydrogen bromide (Br) → CC(=O)NCC(=O)NCBr + ammonia (N): ΔH -11 kJ/mol
  broken: C-N in CC(=O)NCC(=O)NCN 344, Br-H in hydrogen bromide (Br) 365
  formed: C-Br in CC(=O)NCC(=O)NCBr 271, N-H in ammonia (N) 449

C=CC(OC(C)=O)c1cccs1 + hydrogen fluoride (F) → C=CC(F)OC(C)=O + thiophene (c1ccsc1): ΔH 34 kJ/mol
  broken: C-C in C=CC(OC(C)=O)c1cccs1 381, F-H in hydrogen fluoride (F) 570
  formed: C-F in C=CC(F)OC(C)=O 424, C-H in thiophene (c1ccsc1) 493

hydroxyacetylene (C#CO) + chloromethane (CCl) → CC#CO + hydrogen chloride (Cl): ΔH -43 kJ/mol
  broken: C-H in hydroxyacetylene (C#CO) 534, C-Cl in chloromethane (CCl) 350
  formed: C-C in CC#CO 496, H-Cl in hydrogen chloride (Cl) 431

CCC(N)C(=O)NCC(=O)OC + water (O) → COC(=O)CNC(=O)C(N)C(C)O + hydrogen ([H][H]): ΔH 56 kJ/mol
  broken: C-H in CCC(N)C(=O)NCC(=O)OC 415, O-H in water (O) 496
  formed: C-O in COC(=O)CNC(=O)C(N)C(C)O 420, H-H in hydrogen ([H][H]) 435